# Calculated conformers (isolated molecules, atoms numbered as in the SMILES, hydrogens last, ±0.1 kcal/mol)

## O=C[C@H]1S[C@H]1/C=N/[C@H]1CC[C@@H]([C@@H](O)[C@@H]2CC[C@@H]3NCN[C@H]23)C1

conformer: shape, ΔE (kcal/mol)
1: O1-C2-C3-S4 152°; S4-C5-C6-N7 91°; C6-N7-C8-C9 124°; C10-C11-C12-O13 179°; C11-C12-O13-H34 175°; hydrogen bond O13-H···N20 1.91 Å, 0.00
2: O1-C2-C3-S4 -83°; S4-C5-C6-N7 -141°; C6-N7-C8-C9 121°; C10-C11-C12-O13 176°; C11-C12-O13-H34 173°; hydrogen bond O13-H···N20 1.92 Å, 4.56
3: O1-C2-C3-S4 -51°; S4-C5-C6-N7 -144°; C6-N7-C8-C9 11°; C10-C11-C12-O13 175°; C11-C12-O13-H34 174°; hydrogen bond O13-H···N20 1.91 Å, 6.27
4: O1-C2-C3-S4 -77°; S4-C5-C6-N7 -141°; C6-N7-C8-C9 120°; C10-C11-C12-O13 -58°; C11-C12-O13-H34 179°; hydrogen bond O13-H···N20 1.90 Å, 6.79
5: O1-C2-C3-S4 -86°; S4-C5-C6-N7 -139°; C6-N7-C8-C9 123°; C10-C11-C12-O13 177°; C11-C12-O13-H34 171°; hydrogen bond O13-H···N20 1.92 Å, 6.83

## CC(=O)O[C@H](C)c1ccc(Cl)cc1

1: C1-C2-O4-C5 -177°; C2-O4-C5-C6 -159°; O4-C5-C7-C8 59°, 0.00
2: C1-C2-O4-C5 180°; C2-O4-C5-C6 -83°; O4-C5-C7-C8 -135°, 0.39
3: C1-C2-O4-C5 177°; C2-O4-C5-C6 67°; O4-C5-C7-C8 -73°, 3.08
4: C1-C2-O4-C5 10°; C2-O4-C5-C6 -165°; O4-C5-C7-C8 33°, 6.26
5: C1-C2-O4-C5 -9°; C2-O4-C5-C6 -89°; O4-C5-C7-C8 -145°, 8.11

## CCN(C)[C@]1([Si@](C)(CC)CC#N)CC[C@H]2SCS[C@@H]2C1

1: C1-C2-N3-C4 74°; C2-N3-C5-Si6 86°; N3-C5-Si6-C7 -153°; C5-Si6-C8-C9 -66°; C5-Si6-C10-C11 -79°; N3 on C5 equatorial; Si6 on C5 axial; S16 on C15 equatorial; S18 on C19 equatorial, 0.00
2: C1-C2-N3-C4 -72°; C2-N3-C5-Si6 -70°; N3-C5-Si6-C7 -140°; C5-Si6-C8-C9 157°; C5-Si6-C10-C11 -174°; N3 on C5 equatorial; Si6 on C5 axial; S16 on C15 equatorial; S18 on C19 equatorial, 0.18
3: C1-C2-N3-C4 71°; C2-N3-C5-Si6 71°; N3-C5-Si6-C7 -97°; C5-Si6-C8-C9 -66°; C5-Si6-C10-C11 174°; N3 on C5 equatorial; Si6 on C5 axial; S16 on C15 equatorial; S18 on C19 equatorial, 0.22
4: C1-C2-N3-C4 91°; C2-N3-C5-Si6 179°; N3-C5-Si6-C7 93°; C5-Si6-C8-C9 -41°; C5-Si6-C10-C11 73°; N3 on C5 equatorial; Si6 on C5 axial; S16 on C15 equatorial; S18 on C19 equatorial, 1.99
5: C1-C2-N3-C4 87°; C2-N3-C5-Si6 -180°; N3-C5-Si6-C7 -36°; C5-Si6-C8-C9 -178°; C5-Si6-C10-C11 -145°; N3 on C5 equatorial; Si6 on C5 axial; S16 on C15 equatorial; S18 on C19 equatorial, 2.14

## CCN(C)[C@]1([Si@](C)(CC)CC#N)CC[C@@H]2SCS[C@H]2C1

1: C1-C2-N3-C4 138°; C2-N3-C5-Si6 157°; N3-C5-Si6-C7 94°; C5-Si6-C8-C9 -60°; C5-Si6-C10-C11 -178°; N3 on C5 axial; Si6 on C5 equatorial; S16 on C15 equatorial; S18 on C19 equatorial, 0.00
2: C1-C2-N3-C4 84°; C2-N3-C5-Si6 77°; N3-C5-Si6-C7 -174°; C5-Si6-C8-C9 -69°; C5-Si6-C10-C11 -62°, 0.51
3: C1-C2-N3-C4 84°; C2-N3-C5-Si6 75°; N3-C5-Si6-C7 -56°; C5-Si6-C8-C9 -161°; C5-Si6-C10-C11 -162°, 0.58
4: C1-C2-N3-C4 81°; C2-N3-C5-Si6 79°; N3-C5-Si6-C7 72°; C5-Si6-C8-C9 -176°; C5-Si6-C10-C11 -59°, 1.38
5: C1-C2-N3-C4 -64°; C2-N3-C5-Si6 -156°; N3-C5-Si6-C7 69°; C5-Si6-C8-C9 -172°; C5-Si6-C10-C11 82°, 1.50

## CCN(C)[C@]1([Si@](C)(CC)CC#N)CC[C@@H]2SCS[C@@H]2C1

1: C1-C2-N3-C4 -79°; C2-N3-C5-Si6 -78°; N3-C5-Si6-C7 -178°; C5-Si6-C8-C9 68°; C5-Si6-C10-C11 84°, 0.00
2: C1-C2-N3-C4 -81°; C2-N3-C5-Si6 -82°; N3-C5-Si6-C7 -65°; C5-Si6-C8-C9 -81°; C5-Si6-C10-C11 61°, 0.28
3: C1-C2-N3-C4 -80°; C2-N3-C5-Si6 -81°; N3-C5-Si6-C7 56°; C5-Si6-C8-C9 69°; C5-Si6-C10-C11 -74°, 1.04
4: C1-C2-N3-C4 62°; C2-N3-C5-Si6 157°; N3-C5-Si6-C7 -162°; C5-Si6-C8-C9 166°; C5-Si6-C10-C11 81°, 1.86
5: C1-C2-N3-C4 63°; C2-N3-C5-Si6 161°; N3-C5-Si6-C7 -11°; C5-Si6-C8-C9 -70°; C5-Si6-C10-C11 -74°, 2.87

## N#CC[C@H]1O[C@@H]1c1ccc(F)cc1

1: C2-C3-C4-O5 -163°; O5-C6-C7-C8 164°, 0.00
2: C2-C3-C4-O5 82°; O5-C6-C7-C8 162°, 0.55